Distorted molecules: computed positions (Å) and forces (eV/Å, ±0.009); atoms in the order of the SMILES, hydrogens last

## CS[C@H](O)/C=C\C(=O)C(C)(C)C

Energy above the relaxed shape: 0.386 eV

atom x y z Fx Fy Fz
C1 -0.487 -2.936 3.504 1.258 0.638 -0.417
S2 0.400 -1.621 2.596 -0.374 -0.238 -0.169
C3 -1.034 -0.471 2.411 1.219 0.849 1.355
O4 -2.109 -0.984 1.784 -0.834 -0.521 -1.365
C5 -0.411 0.818 1.887 -1.004 -2.010 -0.669
C6 -0.121 1.093 0.615 0.621 1.839 -0.335
C7 -0.309 0.312 -0.625 -0.545 -1.312 1.477
O8 -1.003 -0.710 -0.619 0.352 0.635 -0.474
C9 0.455 0.750 -1.811 0.912 0.441 -1.968
C10 -0.010 2.156 -2.264 -1.513 -0.415 1.432
C11 0.249 -0.249 -3.002 -1.052 1.034 2.574
C12 1.978 0.823 -1.504 -0.444 -0.725 -0.086
H13 -1.350 -3.262 2.969 -0.495 -0.174 -0.312
H14 -0.711 -2.532 4.462 -0.451 0.080 0.780
H15 0.246 -3.722 3.615 -0.028 -0.326 0.021
H16 -1.372 -0.287 3.432 0.147 0.117 0.104
H17 -1.869 -1.075 0.837 -0.141 0.040 0.240
H18 -0.162 1.524 2.622 0.342 0.825 0.852
H19 0.354 2.085 0.492 -0.249 -0.696 -0.165
H20 -1.107 2.116 -2.463 0.741 0.144 -0.045
H21 0.504 2.418 -3.153 0.465 0.366 -0.788
H22 0.137 2.926 -1.481 0.103 -0.393 -0.516
H23 0.780 0.079 -3.824 1.098 0.680 -1.703
H24 0.590 -1.194 -2.685 0.354 -1.220 0.166
H25 -0.800 -0.311 -3.225 -0.429 -0.113 -0.214
H26 2.212 1.519 -0.708 0.038 0.140 0.086
H27 2.332 -0.176 -1.212 0.021 0.301 -0.029
H28 2.508 1.117 -2.415 -0.111 0.011 0.173

## O=C(O)c1ccc(OS(=O)(=O)O)cc1

Energy above the relaxed shape: 2.214 eV

atom x y z Fx Fy Fz
O1 -3.488 1.812 -0.561 -6.618 -0.553 0.648
C2 -2.395 2.124 -0.691 4.701 -2.557 0.187
O3 -1.931 3.297 -0.989 3.529 -0.455 -0.433
C4 -1.357 1.073 -0.527 3.349 -0.069 -0.767
C5 -1.522 -0.285 -0.255 -7.382 1.154 0.207
C6 -0.614 -1.258 -0.184 0.804 2.484 -0.168
C7 0.675 -0.882 -0.328 1.255 3.958 -1.058
O8 1.535 -1.878 -0.289 4.071 -2.161 1.279
S9 2.528 -1.975 1.060 0.559 0.538 -2.742
O10 3.401 -3.042 0.832 0.272 -0.419 -0.504
O11 3.015 -0.684 1.406 -0.604 -0.260 0.021
O12 1.468 -2.466 2.026 -1.799 2.395 3.344
C13 1.106 0.476 -0.628 -7.399 -2.077 0.657
C14 -0.030 1.401 -0.779 4.358 1.272 0.423
H15 -2.621 3.873 -0.939 -3.060 2.727 -0.004
H16 -2.682 -0.540 -0.128 2.596 0.231 -0.139
H17 -0.813 -2.213 0.050 -0.916 -3.147 0.600
H18 1.229 -1.623 2.582 0.259 -2.358 -1.179
H19 2.073 0.688 -0.780 3.184 0.973 -0.486
H20 0.345 2.472 -0.971 -1.156 -1.675 0.117